## Bonds broken and formed (calculated, gas phase, 298.15 K, bond dissociation enthalpies in kJ/mol, ±2 kJ/mol)

O=C(O)C1COOO1 + methane, C → COC(=O)C1COOO1 + hydrogen, [H][H]: ΔH 93 kJ/mol
  broken: O-H in O=C(O)C1COOO1 466, C-H in methane, C 438
  formed: O-C in COC(=O)C1COOO1 376, H-H in hydrogen, [H][H] 435

N#Cc1nc(Br)cs1 + ammonia, N → N#CN + Brc1cscn1: ΔH 23 kJ/mol
  broken: C-C in N#Cc1nc(Br)cs1 533, N-H in ammonia, N 449
  formed: C-N in N#CN 489, C-H in Brc1cscn1 470